Calculated tautomers (gas phase, 298.15 K, machine-learned potential, ±0.018 eV)

tautomer A	tautomer B	ΔH (A to B) (eV)	ΔG (A to B) (eV)
N#Cc1nc(=N)cc[nH]1	N#Cc1nccc(N)n1	-0.846	-0.836
N#Cc1nccc(=N)[nH]1	N#Cc1nccc(N)n1	-0.661	-0.665
N=C(O)c1ccnc(-c2ccccc2)n1	NC(=O)c1ccnc(-c2ccccc2)n1	-0.504	-0.526